Tautomers, calculated (gas phase, 298.15 K, ±1.9 kJ/mol):

| tautomer A | tautomer B | ΔH (A to B) (kJ/mol) | ΔG (A to B) (kJ/mol) |
| --- | --- | --- | --- |
| C=CCC(=O)C=Cc1ccc(C)cc1 | CC=CC(=O)C=Cc1ccc(C)cc1 | -17.6 | -17.8 |
| C=CCC(=O)C=Cc1ccc(C)cc1 | C=CC=C(O)C=Cc1ccc(C)cc1 | 14.3 | 15.8 |
| C=CCC=CC(=O)CC | C=CC=CC=C(O)CC | 11.5 | 13.4 |
| C=CCC=CC(=O)CC | C=CCC=CC(O)=CC | 38.7 | 37.7 |
| C=CCC=CC(=O)CC | C=CC=CCC(=O)CC | -11.1 | -10.4 |
| C=CCC=CC(=O)CC | CC=CC=CC(=O)CC | -31.1 | -30.8 |
| C=CCC=CC(=O)CC(C)=O | C=C(O)CC(=O)C=CC=CC | 15.6 | 17.0 |
| C=CCC=CC(=O)CC(C)=O | C=CC=CCC(=O)C=C(C)O | -21.8 | -19.2 |
| C=CCC=CC(=O)CC(C)=O | C=CCC=CC(O)=CC(C)=O | -16.5 | -16.7 |
| C=CCC=CC(=O)CC(C)=O | C=CC=CCC(=O)CC(=C)O | 36.2 | 38.5 |
| C=CCC=CC(=O)CC1CC1 | C=CC=CC=C(O)CC1CC1 | 10.1 | 12.6 |
| C=CCC=CC(=O)CC1CC1 | C=CC=CCC(O)=CC1CC1 | 24.2 | 27.0 |
| C=CCC=CC(=O)CC1CC1 | CC=CC=CC(=O)CC1CC1 | -30.7 | -30.5 |
| C=CCC=CC(=O)CC1CC1 | C=CCC=CC(O)=CC1CC1 | 28.6 | 30.7 |
| C=CCC=CC(=O)CCN | CC=CC=CC(O)=CCN | 17.6 | 15.8 |
| C=CCC=CC(=O)CCN | C=CC=CCC(=O)CCN | -8.3 | -8.0 |
| C=CCC=CC(=O)CCN | C=CC=CCC(O)=CCN | 23.6 | 27.4 |
| C=CCC=CC(=O)CCN | CC=CC=CC(=O)CCN | -31.0 | -31.1 |
| C=CCC=CC(=O)CCO | CC=CC=CC(O)=CCO | 10.2 | 11.0 |
| C=CCC=CC(=O)CCO | C=CC=CCC(=O)CCO | -9.8 | -9.6 |
| C=CCC=CC(=O)CCO | C=CCC=CC(O)=CCO | 36.9 | 38.0 |
| C=CCC=CC(=O)CCO | CC=CC=CC(=O)CCO | -31.2 | -30.7 |